Computed proton affinities (isolated molecules, 298.15 K, ±2 kJ/mol):

**CC(C)N1CC([N+](=O)[O-])CC1=O**

ion formed: atom | proton affinity (kJ/mol)
CC(C)N1CC([N+](=O)[O-])CC1=[OH+]: O | 889

**CC(C)N1CC(c2ccccc2)CC1=O**

CC(C)N1CC(c2ccccc2)CC1=[OH+]: O | 929